# Calculated reaction thermochemistry (isolated molecules, 298.15 K, from a machine-learned potential, ±0.8 kcal/mol)

reaction: type, ΔH (kcal/mol), ΔG (kcal/mol)
C#Cc1nc2ccc(CC)cc2[nH]1 + hydrogen ([H][H]) = C=Cc1nc2ccc(CC)cc2[nH]1: hydrogenation of the C#C bond to C=C, -44.8, -36.1
C#Cc1nc2ccc(CC)cc2[nH]1 + methane (C) = C#Cc1nc2ccc(C)cc2[nH]1 + ethane (CC): exchange of groups with methane, 2.6, 1.3
C#Cc1nc2ccc(CC)cc2[nH]1 + methane (C) = acetylene (C#C) + CCc1ccc2nc(C)[nH]c2c1: exchange of groups with methane, 3.7, 3.2
C#Cc1nc2ccc(CC)cc2[nH]1 + chlorine (ClCl) = C#Cc1nc2ccc(C(C)Cl)cc2[nH]1 + hydrogen chloride (Cl): chlorination of a saturated carbon, -30.1, -29.2
C#Cc1nc2ccc(CC)cc2[nH]1 + nitric acid (O[N+](=O)[O-]) = C#Cc1nc2c([N+](=O)[O-])cc(CC)cc2[nH]1 + water (O): nitration of the aromatic ring with nitric acid, -25.6, -24.3
C#Cc1nc2ccc(CC)cc2[nH]1 + chlorine (ClCl) = C#Cc1nc2ccc(CCCl)cc2[nH]1 + hydrogen chloride (Cl): chlorination of a saturated carbon, -28.9, -28.3
C#Cc1nc2ccc(CC)cc2[nH]1 + chlorine (ClCl) = C#Cc1nc2c(Cl)cc(CC)cc2[nH]1 + hydrogen chloride (Cl): chlorination of the aromatic ring, -28.2, -27.7
C#Cc1nc2ccc(CC)cc2[nH]1 + chlorine (ClCl) = C#Cc1nc2cc(Cl)c(CC)cc2[nH]1 + hydrogen chloride (Cl): chlorination of the aromatic ring, -29.1, -28.3
C#Cc1nc2ccc(CN)cc2[nH]1 + chlorine (ClCl) = C#Cc1nc2ccc(CN)c(Cl)c2[nH]1 + hydrogen chloride (Cl): chlorination of the aromatic ring, -30.0, -29.3
C#Cc1nc2ccc(CN)cc2[nH]1 + chlorine (ClCl) = C#Cc1nc2ccc(C(N)Cl)cc2[nH]1 + hydrogen chloride (Cl): chlorination of a saturated carbon, -33.9, -32.9
C#Cc1nc2ccc(CN)cc2[nH]1 + hydrogen ([H][H]) = C=Cc1nc2ccc(CN)cc2[nH]1: hydrogenation of the C#C bond to C=C, -44.8, -36.1
C#Cc1nc2ccc(CN)cc2[nH]1 + methane (C) = C#Cc1nc2ccc(C)cc2[nH]1 + methylamine (CN): exchange of groups with methane, 4.3, 1.9
C#Cc1nc2ccc(CN)cc2[nH]1 + chlorine (ClCl) = C#Cc1nc2c(Cl)cc(CN)cc2[nH]1 + hydrogen chloride (Cl): chlorination of the aromatic ring, -28.2, -27.7
C#Cc1nc2ccc(CN)cc2[nH]1 + nitric acid (O[N+](=O)[O-]) = C#Cc1nc2c([N+](=O)[O-])cc(CN)cc2[nH]1 + water (O): nitration of the aromatic ring with nitric acid, -25.8, -24.4
C#Cc1nc2ccc(CN)cc2[nH]1 + methane (C) = acetylene (C#C) + Cc1nc2ccc(CN)cc2[nH]1: exchange of groups with methane, 3.7, 3.1
C#Cc1nc2ccc(CN)cc2[nH]1 + nitric acid (O[N+](=O)[O-]) = C#Cc1nc2ccc(CN)c([N+](=O)[O-])c2[nH]1 + water (O): nitration of the aromatic ring with nitric acid, -30.7, -28.3
C#Cc1nc2ccc(CO)cc2[nH]1 = C#Cc1nc2ccc(C=O)cc2[nH]1 + hydrogen ([H][H]): loss of hydrogen from the alcohol, 13.0, 4.7
C#Cc1nc2ccc(CO)cc2[nH]1 + chlorine (ClCl) = C#Cc1nc2ccc(C(O)Cl)cc2[nH]1 + hydrogen chloride (Cl): chlorination of a saturated carbon, -33.2, -32.3
C#Cc1nc2ccc(CO)cc2[nH]1 + chlorine (ClCl) = C#Cc1nc2ccc(CO)c(Cl)c2[nH]1 + hydrogen chloride (Cl): chlorination of the aromatic ring, -29.1, -28.4
C#Cc1nc2ccc(CO)cc2[nH]1 + hydrogen ([H][H]) = C=Cc1nc2ccc(CO)cc2[nH]1: hydrogenation of the C#C bond to C=C, -44.7, -36.1
C#Cc1nc2ccc(CO)cc2[nH]1 + methane (C) = acetylene (C#C) + Cc1nc2ccc(CO)cc2[nH]1: exchange of groups with methane, 3.4, 2.9
C#Cc1nc2ccc(CO)cc2[nH]1 + nitric acid (O[N+](=O)[O-]) = C#Cc1nc2ccc(CO)c([N+](=O)[O-])c2[nH]1 + water (O): nitration of the aromatic ring with nitric acid, -31.2, -28.7
C#Cc1nc2ccc(CO)cc2[nH]1 + chlorine (ClCl) = C#Cc1nc2cc(Cl)c(CO)cc2[nH]1 + hydrogen chloride (Cl): chlorination of the aromatic ring, -29.2, -28.2
C#Cc1nc2ccc(CO)cc2[nH]1 + methane (C) = C#Cc1nc2ccc(C)cc2[nH]1 + methanol (CO): exchange of groups with methane, 4.9, 2.5